## Calculated enthalpies of isomers of C8H13NO2 (isolated molecules, 298.15 K, ±0.2 kcal/mol)

isomer,enthalpy above the lowest of these (kcal/mol)
C=CC[C@@H]1C(=O)OC[C@H]1CN,0.0
C=CC[C@@H]1C(=O)OC[C@@H]1CN,1.2